Relaxed molecules, calculated positions (Å). Atoms in the order of the SMILES, hydrogens last

C[Si](C)(C)[C@@H]1NC(=O)[C@@H]1c1ccco1

Positions:
C1 0.964 0.078 -1.563
Si2 0.367 -1.333 -0.503
C3 1.676 -1.900 0.697
C4 -0.147 -2.759 -1.602
C5 -1.194 -0.887 0.477
N6 -2.376 -0.536 -0.343
C7 -2.572 0.697 0.196
O8 -3.349 1.586 -0.040
C9 -1.396 0.504 1.175
C10 -0.353 1.542 1.054
C11 -0.327 2.752 0.440
C12 0.980 3.290 0.671
C13 1.643 2.368 1.408
O14 0.846 1.291 1.658
H15 1.715 -0.288 -2.265
H16 0.149 0.511 -2.144
H17 1.414 0.877 -0.974
H18 1.324 -2.744 1.291
H19 1.953 -1.096 1.379
H20 2.573 -2.220 0.165
H21 -0.536 -3.594 -1.018
H22 -0.917 -2.457 -2.314
H23 0.702 -3.125 -2.180
H24 -1.424 -1.702 1.172
H25 -2.841 -1.004 -1.104
H26 -1.733 0.396 2.208
H27 -1.147 3.194 -0.099
H28 1.369 4.235 0.335
H29 2.634 2.323 1.821

N#Cc1ccc(-c2cccnc2C(N)=O)cc1

Positions:
N1 -1.922 -1.104 -5.575
C2 -1.617 -0.867 -4.483
C3 -1.243 -0.577 -3.129
C4 -1.526 0.673 -2.582
C5 -1.167 0.945 -1.269
C6 -0.513 -0.015 -0.499
C7 -0.201 0.276 0.920
C8 -1.257 0.608 1.772
C9 -1.022 0.840 3.117
C10 0.280 0.720 3.586
N11 1.305 0.420 2.794
C12 1.079 0.219 1.490
C13 2.318 -0.010 0.656
N14 3.418 -0.301 1.385
O15 2.308 0.064 -0.559
C16 -0.236 -1.265 -1.055
C17 -0.598 -1.550 -2.361
H18 -2.021 1.422 -3.183
H19 -1.378 1.917 -0.846
H20 -2.259 0.662 1.370
H21 -1.825 1.095 3.791
H22 0.511 0.872 4.632
H23 4.298 -0.335 0.906
H24 3.377 -0.176 2.381
H25 0.272 -2.014 -0.465
H26 -0.381 -2.516 -2.792